# Bond strengths (computed, isolated molecules, 298.15 K, from a machine-learned potential, ±2 kJ/mol)

## CC(CCC=O)c1ccccc1

bond: radicals formed | bond dissociation enthalpy (kJ/mol)
C-C: [CH3] (methyl radical) + O=CCC[CH]c1ccccc1 | 328.7
C-C: C[CH]c1ccccc1 + [CH2]CC=O | 322.7
C-C: [CH2]C(C)c1ccccc1 + [CH2]C=O | 351.1
C-C: [CH2]CC(C)c1ccccc1 + [CH]=O (formyl radical) | 353.7
C-C: C[CH]CCC=O + [c]1ccccc1 (phenyl radical) | 426.3
C-H: [CH2]C(CCC=O)c1ccccc1 + [H] (hydrogen atom) | 425.4
C-H: C[C](CCC=O)c1ccccc1 + [H] (hydrogen atom) | 368.0
C-H: CC([CH]CC=O)c1ccccc1 + [H] (hydrogen atom) | 416.3
C-H: CC(C[CH]C=O)c1ccccc1 + [H] (hydrogen atom) | 380.6
C-H: CC(CC[C]=O)c1ccccc1 + [H] (hydrogen atom) | 373.7
C-H: CC(CCC=O)c1[c]cccc1 + [H] (hydrogen atom) | 470.2
C-H: CC(CCC=O)c1c[c]ccc1 + [H] (hydrogen atom) | 470.6
C-H: CC(CCC=O)c1cc[c]cc1 + [H] (hydrogen atom) | 472.4

## COC(=O)c1cccc(CCC(F)(F)F)c1

C-O: [CH3] (methyl radical) + [O]C(=O)c1cccc(CCC(F)(F)F)c1 | 367.8
C-O: C[O] (methoxy radical) + O=[C]c1cccc(CCC(F)(F)F)c1 | 421.9
C-C: CO[C]=O + FC(F)(F)CCc1c[c]ccc1 | 450.8
C-C: COC(=O)c1c[c]ccc1 + [CH2]CC(F)(F)F | 433.9
C-C: [CH2]c1cccc(C(=O)OC)c1 + [CH2]C(F)(F)F | 339.3
C-C: [CH2]Cc1cccc(C(=O)OC)c1 + F[C](F)F | 425.6
C-F: COC(=O)c1cccc(CC[C](F)F)c1 + [F] (fluorine atom) | 533.7
C-H: [CH2]OC(=O)c1cccc(CCC(F)(F)F)c1 + [H] (hydrogen atom) | 415.4
C-H: COC(=O)c1[c]ccc(CCC(F)(F)F)c1 + [H] (hydrogen atom) | 477.2
C-H: COC(=O)c1c[c]cc(CCC(F)(F)F)c1 + [H] (hydrogen atom) | 472.8
C-H: COC(=O)c1cc[c]c(CCC(F)(F)F)c1 + [H] (hydrogen atom) | 472.2
C-H: COC(=O)c1cccc([CH]CC(F)(F)F)c1 + [H] (hydrogen atom) | 373.7
C-H: COC(=O)c1cccc(C[CH]C(F)(F)F)c1 + [H] (hydrogen atom) | 429.3
C-H: COC(=O)c1[c]c(CCC(F)(F)F)ccc1 + [H] (hydrogen atom) | 475.7

## CSc1cccc(Br)c1

C-S: [CH3] (methyl radical) + [S]c1cccc(Br)c1 | 285.9
C-S: C[S] + Brc1c[c]ccc1 | 362.0
C-Br: CSc1c[c]ccc1 + [Br] (bromine atom) | 343.2
C-H: [CH2]Sc1cccc(Br)c1 + [H] (hydrogen atom) | 394.5
C-H: CSc1[c]ccc(Br)c1 + [H] (hydrogen atom) | 472.9
C-H: CSc1c[c]cc(Br)c1 + [H] (hydrogen atom) | 471.5
C-H: CSc1cc[c]c(Br)c1 + [H] (hydrogen atom) | 480.2
C-H: CSc1[c]c(Br)ccc1 + [H] (hydrogen atom) | 474.6

## COC(=O)c1c[nH]c2cc(CN)ccc12

C-O: [CH3] (methyl radical) + NCc1ccc2c(C([O])=O)c[nH]c2c1 | 364.8
C-O: C[O] (methoxy radical) + NCc1ccc2c([C]=O)c[nH]c2c1 | 415.4
C-C: CO[C]=O + NCc1ccc2[c]c[nH]c2c1 | 491.2
C-C: COC(=O)c1c[nH]c2c[c]ccc12 + [CH2]N | 400.4
C-N: [CH2]c1ccc2c(C(=O)OC)c[nH]c2c1 + [NH2] (amino radical) | 305.0
C-H: [CH2]OC(=O)c1c[nH]c2cc(CN)ccc12 + [H] (hydrogen atom) | 414.6
C-H: COC(=O)c1[c][nH]c2cc(CN)ccc12 + [H] (hydrogen atom) | 502.4
N-H: COC(=O)C1=C[N]c2cc(CN)ccc21 + [H] (hydrogen atom) | 391.9
C-H: COC(=O)c1c[nH]c2[c]c(CN)ccc12 + [H] (hydrogen atom) | 476.1
C-H: COC(=O)c1c[nH]c2cc([CH]N)ccc12 + [H] (hydrogen atom) | 336.0
N-H: COC(=O)c1c[nH]c2cc(C[NH])ccc12 + [H] (hydrogen atom) | 416.7
C-H: COC(=O)c1c[nH]c2cc(CN)[c]cc12 + [H] (hydrogen atom) | 471.9
C-H: COC(=O)c1c[nH]c2cc(CN)c[c]c12 + [H] (hydrogen atom) | 478.0